## Bond dissociation enthalpies (calculated, isolated molecules, 298.15 K, from a machine-learned potential, ±0.5 kcal/mol)

### C#CN1CCC(C(C)C)C1

bond: radicals formed, bond dissociation enthalpy (kcal/mol)
C-N: [C]#C + CC(C)C1CC[N]C1, 112.4
C-C: C#CN1C[CH]CC1 + isopropyl radical (C[CH]C), 85.9
C-C: C#CN1CCC([CH]C)C1 + methyl radical ([CH3]), 88.6
C-H: [C]#CN1CCC(C(C)C)C1 + hydrogen atom ([H]), 111.4
C-H: C#CN1[CH]CC(C(C)C)C1 + hydrogen atom ([H]), 91.6
C-H: C#CN1C[CH]C(C(C)C)C1 + hydrogen atom ([H]), 98.1
C-H: C#CN1CC[C](C(C)C)C1 + hydrogen atom ([H]), 96.6
C-H: C#CN1CCC([C](C)C)C1 + hydrogen atom ([H]), 97.7
C-H: C#CN1CCC(C([CH2])C)C1 + hydrogen atom ([H]), 101.9
C-H: C#CN1[CH]C(C(C)C)CC1 + hydrogen atom ([H]), 91.3

### C#CN1CCC(C2CC2)C1

C-N: [C]#C + C1CC(C2CC2)C[N]1, 112.3
C-C: C#CN1C[CH]CC1 + [CH]1CC1, 96.6
C-H: [C]#CN1CCC(C2CC2)C1 + hydrogen atom ([H]), 111.3
C-H: C#CN1[CH]CC(C2CC2)C1 + hydrogen atom ([H]), 91.3
C-H: C#CN1C[CH]C(C2CC2)C1 + hydrogen atom ([H]), 98.0
C-H: C#CN1CC[C](C2CC2)C1 + hydrogen atom ([H]), 94.6
C-H: C#CN1CCC([C]2CC2)C1 + hydrogen atom ([H]), 106.2
C-H: C#CN1CCC(C2[CH]C2)C1 + hydrogen atom ([H]), 108.9
C-H: C#CN1[CH]C(C2CC2)CC1 + hydrogen atom ([H]), 91.3

### C#CN1CCC(C=O)C1

C-N: [C]#C + O=CC1CC[N]C1, 111.9
C-C: C#CN1C[CH]CC1 + formyl radical ([CH]=O), 80.8
C-H: [C]#CN1CCC(C=O)C1 + hydrogen atom ([H]), 112.9
C-H: C#CN1[CH]CC(C=O)C1 + hydrogen atom ([H]), 92.3
C-H: C#CN1C[CH]C(C=O)C1 + hydrogen atom ([H]), 98.0
C-H: C#CN1CC[C](C=O)C1 + hydrogen atom ([H]), 87.3
C-H: C#CN1CCC([C]=O)C1 + hydrogen atom ([H]), 89.9
C-H: C#CN1[CH]C(C=O)CC1 + hydrogen atom ([H]), 90.0

### C#CN1CCC(CC)C1

C-N: [C]#C + CCC1CC[N]C1, 112.3
C-C: C#CN1C[CH]CC1 + ethyl radical ([CH2]C), 86.7
C-C: C#CN1CCC([CH2])C1 + methyl radical ([CH3]), 89.6
C-H: [C]#CN1CCC(CC)C1 + hydrogen atom ([H]), 111.3
C-H: C#CN1[CH]CC(CC)C1 + hydrogen atom ([H]), 91.4
C-H: C#CN1C[CH]C(CC)C1 + hydrogen atom ([H]), 98.3
C-H: C#CN1CC[C](CC)C1 + hydrogen atom ([H]), 96.3
C-H: C#CN1CCC([CH]C)C1 + hydrogen atom ([H]), 98.9
C-H: C#CN1CCC(C[CH2])C1 + hydrogen atom ([H]), 101.7
C-H: C#CN1[CH]C(CC)CC1 + hydrogen atom ([H]), 91.3

### C#CN1CCC(CN)C1

C-N: [C]#C + NCC1CC[N]C1, 112.4
C-C: C#CN1C[CH]CC1 + [CH2]N, 80.1
C-N: C#CN1CCC([CH2])C1 + amino radical ([NH2]), 85.7
C-H: [C]#CN1CCC(CN)C1 + hydrogen atom ([H]), 111.3
C-H: C#CN1[CH]CC(CN)C1 + hydrogen atom ([H]), 91.0
C-H: C#CN1C[CH]C(CN)C1 + hydrogen atom ([H]), 98.5
C-H: C#CN1CC[C](CN)C1 + hydrogen atom ([H]), 96.5
C-H: C#CN1CCC([CH]N)C1 + hydrogen atom ([H]), 92.0
N-H: C#CN1CCC(C[NH])C1 + hydrogen atom ([H]), 99.4
C-H: C#CN1[CH]C(CN)CC1 + hydrogen atom ([H]), 91.3

### C#CN1CCC(CO)C1

C-N: [C]#C + OCC1CC[N]C1, 113.2
C-C: C#CN1C[CH]CC1 + [CH2]O, 85.3
C-O: C#CN1CCC([CH2])C1 + hydroxyl radical ([OH]), 95.1
C-H: [C]#CN1CCC(CO)C1 + hydrogen atom ([H]), 112.6
C-H: C#CN1[CH]CC(CO)C1 + hydrogen atom ([H]), 92.3
C-H: C#CN1C[CH]C(CO)C1 + hydrogen atom ([H]), 98.3
C-H: C#CN1CC[C](CO)C1 + hydrogen atom ([H]), 98.1
C-H: C#CN1CCC([CH]O)C1 + hydrogen atom ([H]), 94.0
O-H: C#CN1CCC(C[O])C1 + hydrogen atom ([H]), 105.8
C-H: C#CN1[CH]C(CO)CC1 + hydrogen atom ([H]), 92.0

### C#CN1CCC(Cl)C1

C-N: [C]#C + ClC1CC[N]C1, 111.4
C-Cl: C#CN1C[CH]CC1 + chlorine atom ([Cl]), 82.6
C-H: [C]#CN1CCC(Cl)C1 + hydrogen atom ([H]), 112.7
C-H: C#CN1[CH]CC(Cl)C1 + hydrogen atom ([H]), 92.3
C-H: C#CN1C[CH]C(Cl)C1 + hydrogen atom ([H]), 97.6
C-H: C#CN1CC[C](Cl)C1 + hydrogen atom ([H]), 96.2
C-H: C#CN1[CH]C(Cl)CC1 + hydrogen atom ([H]), 87.6

### C#CN1CCC(N(C)C)C1

C-N: [C]#C + CN(C)C1CC[N]C1, 112.2
C-N: C#CN1C[CH]CC1 + C[N]C, 77.7
C-N: C#CN1CCC([N]C)C1 + methyl radical ([CH3]), 78.4
C-H: [C]#CN1CCC(N(C)C)C1 + hydrogen atom ([H]), 111.7
C-H: C#CN1[CH]CC(N(C)C)C1 + hydrogen atom ([H]), 91.3
C-H: C#CN1C[CH]C(N(C)C)C1 + hydrogen atom ([H]), 99.2
C-H: C#CN1CC[C](N(C)C)C1 + hydrogen atom ([H]), 90.8
C-H: C#CN1CCC(N([CH2])C)C1 + hydrogen atom ([H]), 93.2
C-H: C#CN1[CH]C(N(C)C)CC1 + hydrogen atom ([H]), 92.1